# Computed isomers of C10H10N4O4S (isolated molecules, 298.15 K, machine-learned potential, ±3 kJ/mol)

isomer	relative enthalpy (kJ/mol)
N#Cc1c(NO)cc(S(N)(=O)=O)c2c1[C@@H](/C=N/O)C2	390.1
COC(=O)c1ccc(NS(=O)(=O)c2ncc[nH]2)cn1	0.0